## Calculated geometry (isolated molecules, Å, at the energy minimum)

20
C6H10N4
N 0.2362 0.0793 1.6313
H 0.5720 3.0477 -1.2750
H 1.3018 -4.1364 1.3036
C 0.4401 -2.3146 1.6365
H 0.8024 -2.0634 2.6353
H -1.4071 3.6256 -2.3204
H 0.0598 -1.9287 -1.0514
C -0.1718 1.3442 -0.2550
C -0.3632 2.7289 -0.8110
H -0.5539 3.3968 0.0313
N 0.0227 1.2680 1.0564
H -2.3068 2.6109 -1.4292
C -0.1779 0.2155 -1.0850
H -0.3564 0.3317 -2.1437
N 1.3001 -3.2205 0.8772
H 2.2555 -2.8883 0.8956
C 0.0340 -1.0037 -0.4947
N -1.3937 2.7327 -1.8478
C 0.2357 -1.0236 0.8916
H -0.5294 -2.8023 1.7544

Structure: NCc1ccc(CN)nn1

22
C8H10N4
H 1.5842 -0.4333 3.8365
H -0.5077 -2.1274 -1.1980
N 0.9991 -1.9359 2.5912
H 1.7248 0.6305 -0.7778
H -0.4576 0.9699 -2.8569
N 0.3524 -2.2889 1.4677
C -0.0077 0.3828 -2.0586
H -2.0799 0.1878 -1.4277
H -1.9758 -1.8597 -0.2722
C -1.0895 0.0001 -1.0228
C 1.0478 -0.6522 2.9245
C 0.9821 1.2553 -1.2908
H 1.5120 1.9586 -1.9290
H -1.6724 1.4048 0.6140
C -0.9883 -1.4513 -0.4933
C -0.7850 0.9465 0.1763
N 0.1016 1.9688 -0.3651
C -0.1260 0.0252 1.1715
N 0.5199 0.3923 2.2578
H 0.6113 2.4310 0.3782
H 0.4647 -0.4910 -2.5045
C -0.2100 -1.3140 0.7790

Structure: c1nnc2c(n1)[C@H]1NCC[C@H]1C2

22
C8H10N4
C -0.1269 -0.9684 -0.9299
C 0.9366 -0.8402 1.2407
C 0.4755 -1.7310 0.1035
H 1.0413 0.7545 -0.8753
C -0.5226 -2.8771 -1.9752
H 1.2901 2.1037 1.2281
C 0.0376 0.3683 0.9680
C 0.0217 0.4698 -0.5516
N 0.0296 -3.6333 -1.0435
C 0.2418 1.8243 1.3398
C -0.6349 2.5368 0.2670
H 0.8014 -1.3097 2.2113
H 1.9938 -0.5897 1.1183
N -0.9477 1.5127 -0.7749
H -1.5664 2.8995 0.6976
N 0.5543 -3.0384 0.0523
H -0.0733 2.0755 2.3497
H -0.9344 -3.4114 -2.8192
H -0.8960 1.9040 -1.7037
H -0.1045 3.3931 -0.1527
N -0.6349 -1.5273 -1.9987
H -0.9820 0.0843 1.2483

Structure: c1nnc2c(n1)[C@H]1NCC[C@@H]1C2

27
C10H11FN2O2S
H 1.9272 -0.3099 -1.1514
H 2.1967 -2.1056 0.5715
H -1.2819 -2.6558 0.6939
H 1.1219 -2.3286 -0.6624
F 1.4224 4.0899 -0.5053
C 1.7542 1.8060 -0.9169
O -2.7262 -2.1641 -1.4185
H -0.0106 3.3756 1.5165
H -2.2361 0.3649 -2.4937
C -1.0928 -1.6005 0.4966
H -1.0475 0.9096 -1.2741
C 0.4090 -1.4036 2.3675
C 0.3987 2.5571 0.9440
C 1.5076 0.4853 -0.5544
H 2.3709 2.0516 -1.7683
N 1.2294 -2.2922 0.3440
O -0.3600 -1.7096 -2.0269
C 0.3634 -1.2651 0.8935
C -1.9208 0.2907 -1.4549
S -1.5217 -1.4144 -1.2317
H -0.4370 1.0188 2.1667
C 1.1902 2.8165 -0.1619
H -1.8063 -1.0031 1.0627
C 0.7080 0.1885 0.5445
C 0.1648 1.2341 1.2931
N 0.4206 -1.4853 3.5208
H -2.7440 0.5494 -0.7948

Structure: CS(=O)(=O)C[C@](N)(C#N)c1ccc(F)cc1

21
C9H9NS2
H 3.5872 -0.8319 -1.0247
H -0.1449 -1.9681 1.7843
C -1.0196 -0.1983 0.9136
C -1.0223 0.6564 -0.2062
S 1.7703 -0.9321 -2.6146
C 0.6857 -0.6250 -1.2479
C -2.0033 0.3105 1.8268
H 4.0795 -0.4356 -2.6827
H 3.2185 0.7721 -1.7065
C -0.1730 0.4629 -1.2950
C 0.6894 -1.4999 -0.1397
H -1.4517 0.0024 4.0830
N -1.9705 1.6283 0.0168
S -2.5058 -0.3881 3.3540
C -0.1470 -1.2930 0.9398
H -3.3310 2.0671 1.6085
H -2.2046 2.3678 -0.6172
H -0.1710 1.1247 -2.1499
C -2.5569 1.4174 1.2392
C 3.3128 -0.2886 -1.9253
H 1.3584 -2.3490 -0.1560

Structure: CSc1ccc2c(S)c[nH]c2c1

26
C9H14O2S
C -0.3975 1.6965 0.5043
H 2.2819 -0.8394 -3.5952
C 0.3652 -0.8972 -0.6995
S -0.3578 -2.5263 -0.1723
C 0.7158 2.5733 2.5213
H 0.0793 2.4579 -0.1046
C -1.2923 -2.8279 -1.6701
C -1.2986 0.7332 -0.1912
H 1.6070 3.2169 4.3251
O -0.5923 -0.0213 -1.1984
C 0.9550 2.5090 3.8361
C 1.4760 -0.6134 -2.9130
C 1.4416 -1.1588 -1.6990
H -0.6048 -2.9559 -2.5037
H -2.0700 1.2563 -0.7536
H 0.4993 1.7419 4.4478
H 0.7935 -0.5314 0.2409
H 0.7056 0.0714 -3.2341
C -0.1518 1.6418 1.8206
H -1.8568 -3.7399 -1.4967
H 1.1821 3.3505 1.9263
H 2.2175 -1.8437 -1.3785
H -1.7679 0.0533 0.5177
H -1.9563 -1.9839 -1.8378
O -1.3493 -2.2262 0.8954
H -0.6244 0.8633 2.4124

Structure: C=C/C=C/CO[C@H](C=C)[S@](C)=O